# Enthalpies of isomers, calculated (isolated molecules, 298.15 K)

## C9H12N2O2 (±2 kJ/mol)

isomer,ΔH relative to the lowest isomer listed (kJ/mol)
O=C(CCO)NCc1ccncc1,0.0
NCNC(=O)COc1ccccc1,13.7
COCNC(=O)Cc1ccncc1,35.9
C=C[C@@H](CC#N)N/C=C\CC(=O)O,102.3
C=C[C@@H](NC(C)=O)O/C=C\CC#N,126.4
CN(C)CC(=O)/N=C/c1ccco1,170.6

## C16H25FN2O (±4 kJ/mol)

isomer,ΔH relative to the lowest isomer listed (kJ/mol)
CC(C)[C@@](CCO)(c1nc(N)ccc1F)C1CCCC1,0.0
CC[C@@]12CCCC[C@@H]1[C@@H]1NCC[C@H](F)C[C@H]1[C@@H](C#N)O2,12.1
C#C[C@@]12CCCO[C@@H]1[C@H](F)[C@@H](N(C)C1CCCCC1)N2,215.7

## C15H19F3N2O2Si (±1.4 kJ/mol)

isomer,ΔH relative to the lowest isomer listed (kJ/mol)
C[Si](C)(C)c1ccnc(/N=C/[C@@H]2CC[C@H]2OC(F)(F)F)c1C=O,0.0
C[Si](C)(C)c1ccnc(/N=C/[C@@H]2CC[C@@H]2OC(F)(F)F)c1C=O,5.1
C[Si](C)(C)c1ccnc(/N=C\[C@@H]2CC[C@H]2OC(F)(F)F)c1C=O,11.9
C[Si](C)(C)c1ccnc(/N=C\[C@@H]2CC[C@@H]2OC(F)(F)F)c1C=O,15.8